**Deprotonation enthalpies, calculated (gas phase, 298.15 K, from a machine-learned potential, ±0.5 kcal/mol)**

N=C(CC1CO1)OCC=O:

ion formed            atom  deprotonation enthalpy (kcal/mol)
N=C(CC1CO1)O[CH-]C=O  C     352.9

NC(=O)C(Br)CBr:

ion formed          atom  deprotonation enthalpy (kcal/mol)
[NH-]C(=O)C(Br)CBr  N     346.4

C#Cc1ccc2ccc(C(C)=O)cc2n1:

ion formed                      atom  deprotonation enthalpy (kcal/mol)
C#Cc1ccc2ccc(C([CH2-])=O)cc2n1  C     357.8
[C-]#Cc1ccc2ccc(C(C)=O)cc2n1    C     361.5

CS(=O)(=O)c1cccc2ccc(CN)cc12:

ion formed                         atom  deprotonation enthalpy (kcal/mol)
[CH2-]S(=O)(=O)c1cccc2ccc(CN)cc12  C     360.7
CS(=O)(=O)c1cccc2ccc(C[NH-])cc12   N     379.9

CC(CC(=O)O)OC(=O)CBr:

ion formed                atom  deprotonation enthalpy (kcal/mol)
CC(CC(=O)[O-])OC(=O)CBr   O     336.5
CC([CH-]C(=O)O)OC(=O)CBr  C     353.7
CC(CC(=O)O)OC(=O)[CH-]Br  C     357.3